Relaxed molecules, calculated positions (bohr). Atoms in the order of the SMILES, hydrogens last

## C=CC[C@@H](C=O)/C=C/C1CCC1

atom  x (bohr)  y (bohr)  z (bohr)
C1    6.044     -4.052    3.208
C2    4.051     -3.757    1.698
C3    4.226     -3.411    -1.102
C4    3.136     -0.873    -1.945
C5    3.611     -0.395    -4.729
O6    4.518     -1.912    -6.169
C7    0.338     -0.667    -1.501
C8    -0.791    1.226     -0.275
C9    -3.556    1.456     0.132
C10   -4.546    1.895     2.854
C11   -6.568    3.682     1.748
C12   -4.883    3.962     -0.615
H13   5.830     -4.285    5.224
H14   7.945     -4.079    2.452
H15   2.171     -3.734    2.517
H16   3.200     -4.912    -2.079
H17   6.189     -3.548    -1.710
H18   4.064     0.674     -0.926
H19   3.017     1.493     -5.398
H20   -0.808    -2.180    -2.290
H21   0.369     2.728     0.516
H22   -4.540    -0.141    -0.729
H23   -5.159    0.251     3.924
H24   -3.158    2.943     3.959
H25   -8.304    2.666     1.309
H26   -7.036    5.380     2.804
H27   -5.779    4.049     -2.463
H28   -3.582    5.547     -0.418

Double bonds: C1=C2, C5=O6, C7=C8

C4 [C@@H]: H18, C5, C7 clockwise seen from C3
C7=C8 E: C4 and C9 on opposite sides

## COc1ccc(CC[C@@H](Cl)SC)cc1

atom  x (bohr)  y (bohr)  z (bohr)
C1    -0.111    6.473     -5.786
O2    -2.129    5.471     -4.350
C3    -1.502    4.168     -2.223
C4    0.953     3.788     -1.376
C5    1.363     2.407     0.836
C6    -0.625    1.405     2.224
C7    -0.166    -0.159    4.554
C8    -0.617    -2.980    4.101
C9    0.995     -4.073    1.993
Cl10  4.312     -3.758    2.763
S11   0.125     -7.294    1.461
C12   1.956     -7.917    -1.333
C13   -3.084    1.819     1.336
C14   -3.529    3.181     -0.848
H15   1.152     4.978     -6.440
H16   0.969     7.852     -4.699
H17   -0.971    7.396     -7.402
H18   2.552     4.538     -2.394
H19   3.282     2.107     1.476
H20   -1.421    0.454     6.069
H21   1.764     0.128     5.211
H22   -0.266    -4.046    5.831
H23   -2.587    -3.283    3.565
H24   0.769     -2.998    0.254
H25   1.547     -9.851    -1.891
H26   1.412     -6.645    -2.856
H27   3.960     -7.730    -0.929
H28   -4.673    1.066     2.384
H29   -5.425    3.507     -1.529

Aromatic bonds: C3:C4, C3:C14, C4:C5, C5:C6, C6:C13, C13:C14

C9 [C@@H]: H24, Cl10, S11 clockwise seen from C8